Calculated conformers (isolated molecules, atoms numbered as in the SMILES, hydrogens last, ±0.004 eV):

**CC[C@](C)(CO)[C@@H]1C[C@](CCO)(N[C@H](SC)n2nnc(OC)n2)C1**

conformer	shape	energy above the lowest (eV)
1	C1-C2-C3-C4 66°; C2-C3-C5-O6 -172°; C3-C5-O6-H35 -173°; C2-C3-C7-C8 -56°; C8-C9-C10-C11 -72°; hydrogen bond O12-H···N13 2.19 Å	0.000
2	C1-C2-C3-C4 -175°; C2-C3-C5-O6 -178°; C3-C5-O6-H35 -178°; C2-C3-C7-C8 -53°; C8-C9-C10-C11 169°	0.083
3	C1-C2-C3-C4 55°; C2-C3-C5-O6 -63°; C3-C5-O6-H35 177°; C2-C3-C7-C8 -75°; C8-C9-C10-C11 46°	0.127
4	C1-C2-C3-C4 49°; C2-C3-C5-O6 167°; C3-C5-O6-H35 -176°; C2-C3-C7-C8 167°; C8-C9-C10-C11 167°	0.134
5	C1-C2-C3-C4 -34°; C2-C3-C5-O6 -55°; C3-C5-O6-H35 70°; C2-C3-C7-C8 63°; C8-C9-C10-C11 169°	0.192

**CC[C@](C)(CO)[C@@H]1C[C@@](CCO)(N[C@H](SC)n2nnc(OC)n2)C1**

conformer	shape	energy above the lowest (eV)
1	C1-C2-C3-C4 -65°; C2-C3-C5-O6 156°; C3-C5-O6-H35 58°; C2-C3-C7-C8 158°; C8-C9-C10-C11 -160°; hydrogen bond O12-H···N23 2.12 Å; hydrogen bond N13-H···O12 2.07 Å	0.000
2	C1-C2-C3-C4 -65°; C2-C3-C5-O6 -66°; C3-C5-O6-H35 169°; C2-C3-C7-C8 157°; C8-C9-C10-C11 -162°; hydrogen bond N13-H···O12 2.28 Å	0.006
3	C1-C2-C3-C4 65°; C2-C3-C5-O6 -54°; C3-C5-O6-H35 -169°; C2-C3-C7-C8 -65°; C8-C9-C10-C11 -165°; hydrogen bond O12-H···N13 2.21 Å	0.035
4	C1-C2-C3-C4 -174°; C2-C3-C5-O6 178°; C3-C5-O6-H35 69°; C2-C3-C7-C8 -55°; C8-C9-C10-C11 -52°	0.091
5	C1-C2-C3-C4 -175°; C2-C3-C5-O6 -180°; C3-C5-O6-H35 179°; C2-C3-C7-C8 -54°; C8-C9-C10-C11 -173°	0.155

**CC[C@](C)(CO)[C@@H]1C[C@@](CCO)(N[C@@H](SC)n2nnc(OC)n2)C1**

conformer	shape	energy above the lowest (eV)
1	C1-C2-C3-C4 54°; C2-C3-C5-O6 -60°; C3-C5-O6-H35 -92°; C2-C3-C7-C8 -78°; C8-C9-C10-C11 178°	0.000
2	C1-C2-C3-C4 62°; C2-C3-C5-O6 -55°; C3-C5-O6-H35 66°; C2-C3-C7-C8 172°; C8-C9-C10-C11 -159°	0.066
3	C1-C2-C3-C4 63°; C2-C3-C5-O6 -58°; C3-C5-O6-H35 72°; C2-C3-C7-C8 -65°; C8-C9-C10-C11 -177°	0.140
4	C1-C2-C3-C4 61°; C2-C3-C5-O6 -58°; C3-C5-O6-H35 69°; C2-C3-C7-C8 -68°; C8-C9-C10-C11 70°	0.173
5	C1-C2-C3-C4 71°; C2-C3-C5-O6 -173°; C3-C5-O6-H35 -174°; C2-C3-C7-C8 62°; C8-C9-C10-C11 -38°	0.181